## Computed conformers (isolated molecules, atoms numbered as in the SMILES, hydrogens last, machine-learned potential, ±0.004 eV)

### CC(C)[C@@H](C[C@H]1CCS[C@H](OC(F)(F)F)C1)NN

| conformer | shape | energy above the lowest (eV) |
| --- | --- | --- |
| 1 | C1-C2-C4-C5 68°; C2-C4-C5-C6 -144°; C4-C5-C6-C7 -60°; S9-C10-O11-C12 166°; C10-O11-C12-F13 -42°; C5 on C6 equatorial; O11 on C10 axial | 0.000 |
| 2 | C1-C2-C4-C5 61°; C2-C4-C5-C6 176°; C4-C5-C6-C7 57°; S9-C10-O11-C12 90°; C10-O11-C12-F13 66° | 0.096 |
| 3 | C1-C2-C4-C5 -165°; C2-C4-C5-C6 -155°; C4-C5-C6-C7 -61°; S9-C10-O11-C12 93°; C10-O11-C12-F13 64° | 0.119 |
| 4 | C1-C2-C4-C5 169°; C2-C4-C5-C6 81°; C4-C5-C6-C7 174°; S9-C10-O11-C12 95°; C10-O11-C12-F13 66° | 0.176 |
| 5 | C1-C2-C4-C5 50°; C2-C4-C5-C6 -180°; C4-C5-C6-C7 62°; S9-C10-O11-C12 129°; C10-O11-C12-F13 -62° | 0.195 |

### CO[C@@]12CCSC[C@@H]1NCC[C@@H]1[C@H]2CO[C@H]1C(N)=O

| conformer | shape | energy above the lowest (eV) |
| --- | --- | --- |
| 1 | C1-O2-C3-C4 52°; O15-C16-C17-N18 -7°; C16-C17-N18-H40 -172°; O2 on C3 axial; C13 on C3 equatorial; N9 on C8 axial | 0.000 |
| 2 | C1-O2-C3-C4 59°; O15-C16-C17-N18 -6°; C16-C17-N18-H40 -172°; O2 on C3 axial; C13 on C3 equatorial; N9 on C8 axial | 0.058 |

### CO[C@@]12CCSC[C@@H]1NCC[C@H]1[C@@H](C(N)=O)OC[C@H]12

| conformer | shape | energy above the lowest (eV) |
| --- | --- | --- |
| 1 | C1-O2-C3-C4 52°; C12-C13-C14-N15 116°; C13-C14-N15-H37 2°; O2 on C3 axial; C19 on C3 equatorial; N9 on C8 axial | 0.000 |
| 2 | C1-O2-C3-C4 -179°; C12-C13-C14-N15 112°; C13-C14-N15-H37 176°; O2 on C3 axial; C19 on C3 equatorial; N9 on C8 axial | 0.017 |
| 3 | C1-O2-C3-C4 59°; C12-C13-C14-N15 -86°; C13-C14-N15-H37 -176°; O2 on C3 axial; C19 on C3 equatorial; N9 on C8 axial | 0.190 |

### CO[C@@]12CCSC[C@@H]1NCC[C@H]1[C@H]2CO[C@H]1C(N)=O

| conformer | shape | energy above the lowest (eV) |
| --- | --- | --- |
| 1 | C1-O2-C3-C4 35°; O15-C16-C17-N18 17°; C16-C17-N18-H40 -173°; O2 on C3 axial; C13 on C3 equatorial; N9 on C8 axial | 0.000 |
| 2 | C1-O2-C3-C4 -51°; O15-C16-C17-N18 20°; C16-C17-N18-H40 -21°; O2 on C3 equatorial; C13 on C3 axial; N9 on C8 equatorial; hydrogen bond N9-H···O2 2.29 Å | 0.033 |
| 3 | C1-O2-C3-C4 175°; O15-C16-C17-N18 -129°; C16-C17-N18-H40 175°; O2 on C3 axial; C13 on C3 equatorial; N9 on C8 axial | 0.066 |
| 4 | C1-O2-C3-C4 -76°; O15-C16-C17-N18 21°; C16-C17-N18-H40 -170°; O2 on C3 equatorial; C13 on C3 axial; N9 on C8 equatorial | 0.092 |
| 5 | C1-O2-C3-C4 -50°; O15-C16-C17-N18 21°; C16-C17-N18-H40 -172° | 0.112 |

### CSC/C=N/CBr

| conformer | shape | energy above the lowest (eV) |
| --- | --- | --- |
| 1 | C1-S2-C3-C4 69°; S2-C3-C4-N5 -107°; C4-N5-C6-Br7 -108° | 0.000 |
| 2 | C1-S2-C3-C4 70°; S2-C3-C4-N5 -109°; C4-N5-C6-Br7 110° | 0.033 |
| 3 | C1-S2-C3-C4 -82°; S2-C3-C4-N5 -122°; C4-N5-C6-Br7 109° | 0.119 |

### CSC/C=N\CBr

| conformer | shape | energy above the lowest (eV) |
| --- | --- | --- |
| 1 | C1-S2-C3-C4 -67°; S2-C3-C4-N5 115°; C4-N5-C6-Br7 77° | 0.000 |
| 2 | C1-S2-C3-C4 66°; S2-C3-C4-N5 -110°; C4-N5-C6-Br7 126° | 0.036 |
| 3 | C1-S2-C3-C4 60°; S2-C3-C4-N5 83°; C4-N5-C6-Br7 81° | 0.062 |
| 4 | C1-S2-C3-C4 -174°; S2-C3-C4-N5 -91°; C4-N5-C6-Br7 -85° | 0.063 |
| 5 | C1-S2-C3-C4 81°; S2-C3-C4-N5 117°; C4-N5-C6-Br7 -75° | 0.098 |